# Bond lengths and angles, calculated (gas phase, atoms numbered as in the SMILES, hydrogens last)

## N#Cc1cc(C(=O)O)nc(C#N)n1

bond,length (Å)
N1#C2,1.157
C2-C3,1.441
C3:C4,1.389
C4:C5,1.387
C5-C6,1.509
C6=O7,1.198
C6-O8,1.329
C5:N9,1.330
N9:C10,1.335
C10-C11,1.445
C11#N12,1.156
C10:N13,1.328
N13:C3,1.338
C4-H14,1.079
O8-H15,0.970

angle,value (degrees)
N1-C2-C3,177.6
C2-C3-C4,120.3
C2-C3-N13,116.8
C4-C3-N13,122.9
C3-C4-C5,115.7
C4-C5-C6,120.5
C4-C5-N9,122.7
C6-C5-N9,116.8
C5-C6-O7,121.5
C5-C6-O8,114.5
O7-C6-O8,124.1
C5-N9-C10,116.0
N9-C10-C11,116.3
N9-C10-N13,127.0

## N#Cc1cc(C2CC2)nc([N+](=O)[O-])n1

bond,length (Å)
N1#C2,1.157
C2-C3,1.442
C3:C4,1.385
C4:C5,1.398
C5-C6,1.465
C6-C7,1.516
C7-C8,1.485
C5:N9,1.340
N9:C10,1.314
C10-N11,1.485
N11=O12,1.218
N11-O13,1.217
C10:N14,1.314
N14:C3,1.341
C8-C6,1.515
C4-H15,1.079
C6-H16,1.079
C7-H17,1.078
C7-H18,1.079
C8-H19,1.079
C8-H20,1.078

angle,value (degrees)
N1-C2-C3,177.3
C2-C3-C4,120.0
C2-C3-N14,116.9
C4-C3-N14,123.0
C3-C4-C5,117.3
C4-C5-C6,121.8
C4-C5-N9,120.2
C6-C5-N9,117.9
C5-C6-C7,118.1
C5-C6-C8,118.5
C7-C6-C8,58.7
C6-C7-C8,60.6
C7-C8-C6,60.7
C5-N9-C10,115.6

## N#Cc1nc(F)cc(Cl)n1

bond,length (Å)
N1#C2,1.156
C2-C3,1.447
C3:N4,1.333
N4:C5,1.312
C5-F6,1.318
C5:C7,1.385
C7:C8,1.386
C8-Cl9,1.713
C8:N10,1.327
N10:C3,1.329
C7-H11,1.077

angle,value (degrees)
N1-C2-C3,179.9
C2-C3-N4,116.1
C2-C3-N10,116.1
N4-C3-N10,127.8
C3-N4-C5,114.4
N4-C5-F6,116.3
N4-C5-C7,124.8
F6-C5-C7,118.8
C5-C7-C8,114.3
C7-C8-Cl9,119.5
C7-C8-N10,123.5
Cl9-C8-N10,117.0
C8-N10-C3,115.1

## N#Cc1nc(S)cc(-c2ccccc2)n1

bond,length (Å)
N1#C2,1.156
C2-C3,1.450
C3:N4,1.333
N4:C5,1.334
C5-S6,1.749
C5:C7,1.393
C7:C8,1.390
C8-C9,1.476
C9:C10,1.397
C10:C11,1.388
C11:C12,1.391
C12:C13,1.391
C13:C14,1.389
C8:N15,1.346
N15:C3,1.324
C14:C9,1.397
S6-H16,1.338
C7-H17,1.079
C10-H18,1.080
C11-H19,1.081
C12-H20,1.081
C13-H21,1.080
C14-H22,1.081

angle,value (degrees)
N1-C2-C3,179.8
C2-C3-N4,115.5
C2-C3-N15,115.9
N4-C3-N15,128.6
C3-N4-C5,114.8
N4-C5-S6,118.3
N4-C5-C7,122.3
S6-C5-C7,119.4
C5-C7-C8,117.7
C7-C8-C9,122.5
C7-C8-N15,120.6
C9-C8-N15,116.8
C8-C9-C10,119.5
C8-C9-C14,121.2